# Computed bonds broken and formed (gas phase, 298.15 K, bond dissociation enthalpies in kJ/mol, machine-learned potential, ±2 kJ/mol)

CC#CCNC(=O)CF + methane, C → CCNC(=O)CF + propyne, C#CC: ΔH 13.9 kJ/mol
  broken: C-C in CC#CCNC(=O)CF 484.9, C-H in methane, C 438.0
  formed: C-C in CCNC(=O)CF 350.9, C-H in propyne, C#CC 558.1

O=CC1CCCC1C=O + methane, C → CC(=O)C1CCCC1C=O + hydrogen, [H][H]: ΔH 21.4 kJ/mol
  broken: C-H in O=CC1CCCC1C=O 375.7, C-H in methane, C 438.0
  formed: C-C in CC(=O)C1CCCC1C=O 356.9, H-H in hydrogen, [H][H] 435.4

C#Cc1occc1Cc1ccccc1 + hydrogen, [H][H] → 2-ethynylfuran, C#Cc1ccco1 + toluene, Cc1ccccc1: ΔH -27.0 kJ/mol
  broken: C-C in C#Cc1occc1Cc1ccccc1 416.6, H-H in hydrogen, [H][H] 435.4
  formed: C-H in 2-ethynylfuran, C#Cc1ccco1 504.3, C-H in toluene, Cc1ccccc1 374.7